## Enthalpies of homolysis (computed, gas phase, 298.15 K, from a machine-learned potential, ±0.02 eV)

### OCC(Br)C1CCC1

bond  radicals formed                             enthalpy of homolysis (eV)
O-H   [O]CC(Br)C1CCC1 + [H] (hydrogen atom)       4.634
C-H   OCC(Br)C1[CH]CC1 + [H] (hydrogen atom)      4.358
C-H   OCC(Br)C1C[CH]C1 + [H] (hydrogen atom)      4.348
C-H   OC[C](Br)C1CCC1 + [H] (hydrogen atom)       4.287
C-H   OCC(Br)[C]1CCC1 + [H] (hydrogen atom)       4.121
C-O   [OH] (hydroxyl radical) + [CH2]C(Br)C1CCC1  4.120
C-C   OC[CH]Br + [CH]1CCC1                        4.034
C-H   O[CH]C(Br)C1CCC1 + [H] (hydrogen atom)      4.029
C-C   [CH2]O + Br[CH]C1CCC1                       3.769
C-Br  OC[CH]C1CCC1 + [Br] (bromine atom)          3.181

### C=C(C)C(CO)CO

bond  radicals formed                             enthalpy of homolysis (eV)
C-H   [CH]=C(C)C(CO)CO + [H] (hydrogen atom)      4.830
O-H   C=C(C)C(C[O])CO + [H] (hydrogen atom)       4.560
C-C   C=[C]C + OC[CH]CO                           4.263
C-C   C=[C]C(CO)CO + [CH3] (methyl radical)       4.240
C-O   [CH2]C(CO)C(=C)C + [OH] (hydroxyl radical)  4.108
C-H   C=C(C)C([CH]O)CO + [H] (hydrogen atom)      4.075
C-H   [CH2]C(=C)C(CO)CO + [H] (hydrogen atom)     3.835
C-H   C=C(C)[C](CO)CO + [H] (hydrogen atom)       3.824
C-C   C=C(C)[CH]CO + [CH2]O                       3.265

### CC(C)C(CO)CO

bond  radicals formed                            enthalpy of homolysis (eV)
O-H   CC(C)C(C[O])CO + [H] (hydrogen atom)       4.569
C-H   [CH2]C(C)C(CO)CO + [H] (hydrogen atom)     4.394
C-H   CC(C)[C](CO)CO + [H] (hydrogen atom)       4.265
C-H   C[C](C)C(CO)CO + [H] (hydrogen atom)       4.199
C-O   [CH2]C(CO)C(C)C + [OH] (hydroxyl radical)  4.116
C-H   CC(C)C([CH]O)CO + [H] (hydrogen atom)      4.062
C-C   [CH3] (methyl radical) + C[CH]C(CO)CO      3.775
C-C   C[CH]C (isopropyl radical) + OC[CH]CO      3.768
C-C   CC(C)[CH]CO + [CH2]O                       3.737